Distorted molecules, computed forces (meV/Å, ±9) and positions (Å). Atoms in the order of the SMILES, hydrogens last

**C=CC/C(=N\O)OC(C)=O**

Energy above the relaxed shape: 5203 meV

C1: force (-5516, 4347, -1513); at (0.334, -0.370, -2.352)
C2: force (5121, -30, 6328); at (1.103, -0.009, -1.429)
C3: force (-4254, -850, -6828); at (0.929, 1.149, -0.376)
C4: force (74, -2198, 8779); at (0.550, 0.705, 0.871)
N5: force (-1048, -169, -5084); at (0.943, 1.189, 2.084)
O6: force (365, 1188, 6315); at (1.601, 2.423, 1.739)
O7: force (-532, 1851, -1511); at (-0.069, -0.532, 1.145)
C8: force (16242, -24061, 11052); at (-1.429, -0.560, 0.622)
C9: force (-3050, 4089, 1628); at (-1.761, -2.095, 0.690)
O10: force (-15284, 22082, -11984); at (-1.976, 0.163, 0.181)
H11: force (391, -2841, -2479); at (0.603, -1.071, -3.006)
H12: force (1398, -2038, -309); at (-0.550, 0.396, -2.508)
H13: force (-863, 1138, -537); at (1.962, -0.712, -1.153)
H14: force (2247, -415, 1716); at (-0.016, 1.688, -0.946)
H15: force (2035, 1874, -16); at (1.769, 1.723, -0.334)
H16: force (196, -567, -4895); at (1.664, 2.720, 2.829)
H17: force (13, -390, 246); at (-2.773, -2.137, 0.286)
H18: force (2494, -1879, -1523); at (-1.144, -2.681, 0.160)
H19: force (-27, -1129, 613); at (-1.756, -2.208, 1.751)

**O=C(O)[C@@H]1CCC=C[C@@H]1C(F)(F)F**

Energy above the relaxed shape: 269 meV

O1: force (514, 531, 293); at (2.866, -0.383, -0.326)
C2: force (341, -1655, -416); at (1.829, -0.671, -0.838)
O3: force (331, 223, 65); at (1.730, -1.753, -1.677)
C4: force (-1054, 427, -1132); at (0.520, -0.008, -0.661)
C5: force (775, -687, 981); at (0.640, 1.355, 0.015)
C6: force (-161, 748, 1667); at (-0.652, 2.111, -0.083)
C7: force (177, 1054, 150); at (-1.848, 1.258, 0.181)
C8: force (-1867, -2454, 44); at (-1.790, -0.051, 0.233)
C9: force (1077, 686, 1526); at (-0.587, -0.899, -0.044)
C10: force (104, 759, -1995); at (-0.146, -1.587, 1.287)
F11: force (-107, 355, 713); at (0.207, -0.722, 2.216)
F12: force (-582, -440, 610); at (-1.122, -2.349, 1.730)
F13: force (401, -526, 25); at (0.911, -2.362, 1.069)
H14: force (-574, 379, 146); at (2.616, -2.165, -1.724)
H15: force (279, 40, 710); at (0.146, 0.144, -1.709)
H16: force (81, 49, -193); at (1.456, 1.914, -0.428)
H17: force (-363, 113, -763); at (0.947, 1.203, 1.077)
H18: force (-110, -674, -698); at (-0.630, 2.957, 0.658)
H19: force (-94, 560, -1070); at (-0.752, 2.554, -1.041)
H20: force (-75, -58, -18); at (-2.785, 1.767, 0.360)
H21: force (1115, 911, -174); at (-2.726, -0.654, 0.438)
H22: force (-208, -339, -470); at (-0.811, -1.722, -0.692)

**C=C(Br)/C=C/F**

Energy above the relaxed shape: 523 meV

C1: force (295, -200, 1761); at (1.239, -1.423, 0.240)
C2: force (729, -551, -3305); at (0.430, -0.501, -0.242)
Br3: force (-160, -103, 1395); at (0.510, -0.306, -2.259)
C4: force (-2729, 2542, -391); at (-0.443, 0.357, 0.419)
C5: force (4014, -2672, -2089); at (-1.296, 1.304, -0.142)
F6: force (-1768, 1612, 1392); at (-1.915, 2.105, 0.630)
H7: force (-206, 4, -115); at (1.289, -1.521, 1.325)
H8: force (204, -142, -784); at (1.915, -2.058, -0.274)
H9: force (80, -77, 553); at (-0.493, 0.271, 1.484)
H10: force (-459, -410, 1584); at (-1.248, 1.571, -1.245)